## Computed bonds broken and formed (isolated molecules, 298.15 K, bond dissociation enthalpies in kcal/mol, ±0.6 kcal/mol)

CC(C)CC(=O)Nc1cccc(Br)c1 + hydrogen bromide (Br) -> O=C(CBr)Nc1cccc(Br)c1 + propane (CCC)
Broken: C-C in CC(C)CC(=O)Nc1cccc(Br)c1 84.7, Br-H in hydrogen bromide (Br) 87.2
Formed: C-Br in O=C(CBr)Nc1cccc(Br)c1 65.7, C-H in propane (CCC) 98.4
ΔH = 171.9 - 164.1 = 7.8 kcal/mol

CC(C)CC(=O)Nc1cccc(C(F)(F)F)c1 + methane (C) -> isobutane (CC(C)C) + CC(=O)Nc1cccc(C(F)(F)F)c1
Broken: C-C in CC(C)CC(=O)Nc1cccc(C(F)(F)F)c1 84.8, C-H in methane (C) 104.7
Formed: C-C in isobutane (CC(C)C) 88.2, C-H in CC(=O)Nc1cccc(C(F)(F)F)c1 98.0
ΔH = 189.5 - 186.2 = 3.3 kcal/mol